Enthalpies of homolysis (computed, gas phase, 298.15 K, ±1.8 kJ/mol)

Sc1ncn[nH]1:

bond: radicals formed | enthalpy of homolysis (kJ/mol)
C-H: Sc1n[c]n[nH]1 + [H] | 497
N-H: SC1=NC=N[N]1 + [H] | 412
C-S: [SH] + [c]1ncn[nH]1 | 389
S-H: [S]c1ncn[nH]1 + [H] | 338

C=CC(S)N=C=O:

C-H: [CH]=CC(S)N=C=O + [H] | 469
C-H: C=[C]C(S)N=C=O + [H] | 463
C-C: [CH]=C + O=C=N[CH]S | 381
S-H: C=CC([S])N=C=O + [H] | 368
C-H: C=C[C](S)N=C=O + [H] | 327
C-N: C=C[CH]S + [N]=C=O | 305
C-S: C=C[CH]N=C=O + [SH] | 229